Conformers of O=C(/C=C\[C@@H](O)c1ccco1)C(F)(F)F, calculated (isolated molecules, atoms numbered as in the SMILES, hydrogens last, machine-learned potential, ±0.4 kJ/mol)

conformer	shape	relative energy (kJ/mol)
1	O1-C2-C3-C4 -15°; C3-C4-C5-O6 71°; C4-C5-O6-H19 -76°; C4-C5-C7-C8 -127°; O1-C2-C12-F13 121°; hydrogen bond O6-H···O1 2.03 Å	0.00
2	O1-C2-C3-C4 9°; C3-C4-C5-O6 148°; C4-C5-O6-H19 87°; C4-C5-C7-C8 110°; O1-C2-C12-F13 -122°	0.62
3	O1-C2-C3-C4 11°; C3-C4-C5-O6 -51°; C4-C5-O6-H19 61°; C4-C5-C7-C8 -122°; O1-C2-C12-F13 -1°; hydrogen bond O6-H···O1 1.84 Å	4.25
4	O1-C2-C3-C4 7°; C3-C4-C5-O6 -47°; C4-C5-O6-H19 61°; C4-C5-C7-C8 -123°; O1-C2-C12-F13 124°; hydrogen bond O6-H···O1 1.82 Å	4.31